**Conformers, calculated (isolated molecules, atoms numbered as in the SMILES, hydrogens last, machine-learned potential, ±0.1 kcal/mol)**

**O=[N+]([O-])c1ccc(C/N=C/O)cc1**

conformer  shape                                                                       ΔE (kcal/mol)
1          O1-N2-C4-C5 2°; C6-C7-C8-N9 3°; C7-C8-N9-C10 -123°; N9-C10-O11-H19 1°       0.00
2          O1-N2-C4-C5 0°; C6-C7-C8-N9 9°; C7-C8-N9-C10 124°; N9-C10-O11-H19 -1°       0.02
3          O1-N2-C4-C5 -179°; C6-C7-C8-N9 -146°; C7-C8-N9-C10 127°; N9-C10-O11-H19 0°  0.12

**O=[N+]([O-])c1ccc(C/N=C\O)cc1**

conformer  shape                                                                      ΔE (kcal/mol)
1          O1-N2-C4-C5 1°; C6-C7-C8-N9 179°; C7-C8-N9-C10 -179°; N9-C10-O11-H19 180°  0.00
2          O1-N2-C4-C5 0°; C6-C7-C8-N9 67°; C7-C8-N9-C10 89°; N9-C10-O11-H19 178°     0.73
3          O1-N2-C4-C5 -1°; C6-C7-C8-N9 -38°; C7-C8-N9-C10 -69°; N9-C10-O11-H19 9°    0.88

**N#Cc1ccc(C(=O)CCC(=O)Cl)cc1**

conformer  shape                                                                         ΔE (kcal/mol)
1          C5-C6-C7-O8 -178°; C6-C7-C9-C10 175°; C7-C9-C10-C11 -69°; C9-C10-C11-O12 -9°  0.00
2          C5-C6-C7-O8 180°; C6-C7-C9-C10 180°; C7-C9-C10-C11 179°; C9-C10-C11-O12 0°    0.52
3          C5-C6-C7-O8 -1°; C6-C7-C9-C10 -178°; C7-C9-C10-C11 -58°; C9-C10-C11-O12 144°  1.24